# Calculated electron affinities of radicals (gas phase, 298.15 K, ±3 kJ/mol)

radical: anion, electron affinity (kJ/mol)
- OC(c1ncco1)C1[N]CCCC1Sc1cnc2cnncc2n1: OC(c1ncco1)C1[N-]CCCC1Sc1cnc2cnncc2n1, 218
- [NH]c1ccncc1-c1ccccc1: [NH-]c1ccncc1-c1ccccc1, 231
- [O]C(c1ncco1)C1NCCCC1Sc1cnc2cnncc2n1: [O-]C(c1ncco1)C1NCCCC1Sc1cnc2cnncc2n1, 293